Isomers (calculated, gas phase, 298.15 K, from a machine-learned potential, ±0.2 kcal/mol):

C7H6ClF3O:

isomer: enthalpy above the lowest of these (kcal/mol)
- FC(F)(F)O/C=C/C=C\C=C\Cl: 1.8
- FC(F)(F)O/C=C/C=C/C=C\Cl: 0.0
- FC(F)(F)O/C=C/C=C\C=C/Cl: 1.4
- FC(F)(F)O/C=C/C=C/C=C/Cl: 0.5

C7H10O4:

- COC[C@H](C=O)/C=C\C(=O)O: 0.0
- COC[C@H](C=O)/C=C/C(=O)O: 0.9